Reaction energies, calculated (gas phase, 298.15 K, machine-learned potential, ±0.05 eV)

reaction: type; heat of reaction (eV)
CC(=O)OC(NC(=O)c1ccccc1)N(C)C + nitric acid (O[N+](=O)[O-]) -> CC(=O)OC(NC(=O)c1ccc([N+](=O)[O-])cc1)N(C)C + water (O): nitration of the aromatic ring with nitric acid; -1.275